# Bonds broken and formed, calculated (isolated molecules, 298.15 K, bond dissociation enthalpies in kJ/mol, from a machine-learned potential, ±1.9 kJ/mol)

OCCOB(O)O + Cl (hydrogen chloride) -> OB(O)OCC(O)Cl + [H][H] (hydrogen)
Broken: C-H in OCCOB(O)O 400.2, Cl-H in Cl (hydrogen chloride) 431.1
Formed: C-Cl in OB(O)OCC(O)Cl 345.7, H-H in [H][H] (hydrogen) 435.4
ΔH = 831.3 - 781.1 = 50.2 kJ/mol